# Computed geometry and vibrations of C/C(=C/S(C)(=O)=O)Oc1ccccc1, C10H12O3S (isolated molecules, Å, at the energy minimum)

26
C10H12O3S
C 0.6271 -1.8632 -1.4200
C 0.9068 -1.0841 -0.1793
C 2.1111 -0.9696 0.3887
S 2.4353 0.0806 1.7562
C 1.5034 -0.6002 3.0904
O 3.8278 -0.0843 2.0567
O 1.9133 1.3865 1.4773
O -0.1752 -0.5354 0.4535
C -1.0010 0.2745 -0.3138
C -0.4667 1.3352 -1.0316
C -1.3272 2.1482 -1.7604
C -2.6980 1.9093 -1.7527
C -3.2138 0.8536 -1.0088
C -2.3636 0.0247 -0.2850
H -0.1280 -2.6217 -1.2149
H 0.2383 -1.2096 -2.2000
H 1.5333 -2.3412 -1.7804
H 2.9781 -1.4767 -0.0047
H 1.8607 -1.6065 3.2885
H 0.4518 -0.5891 2.8219
H 1.6938 0.0489 3.9426
H 0.5965 1.5274 -0.9879
H -0.9245 2.9782 -2.3228
H -3.3616 2.5477 -2.3173
H -4.2786 0.6707 -0.9937
H -2.7392 -0.8041 0.2973

Frequencies (harmonic, cm-1): 23, 35, 56, 110, 122, 133, 175, 210, 250, 254, 312, 346, 353, 416, 418, 474, 477, 502, 528, 576, 622, 645, 704, 748, 760, 777, 817, 844, 872, 922, 942, 982, 984, 986, 1004, 1020, 1038, 1044, 1067, 1094, 1149, 1172, 1183, 1188, 1247, 1320, 1325, 1350, 1352, 1372, 1418, 1458, 1469, 1480, 1488, 1491, 1528, 1643, 1644, 1699, 3049, 3062, 3119, 3155, 3167, 3185, 3188, 3194, 3202, 3209, 3215, 3229
Zero-point energy: 535.9 kJ/mol
Entropy at 298.15 K (vibrations below 60 cm^-1 counted as 60): 489.2 J/(mol K)
Rotational constants (GHz): 1.335, 0.354, 0.335